Conformers, calculated (isolated molecules, atoms numbered as in the SMILES, hydrogens last, ±0.1 kcal/mol):

C#C[C@H]1[C@H](CC(=O)[C@]2(C)CO[C@H]2O)[C@]1(C)OC(F)(F)F:

conformer	shape	relative energy (kcal/mol)
1	C3-C4-C5-C6 -148°; C4-C5-C6-O7 -17°; C5-C6-C8-C9 54°; O11-C12-O13-H32 -84°; C4-C14-O16-C17 -154°	0.00
2	C3-C4-C5-C6 -149°; C4-C5-C6-O7 -19°; C5-C6-C8-C9 -83°; O11-C12-O13-H32 -76°; C4-C14-O16-C17 -154°	0.33
3	C3-C4-C5-C6 -171°; C4-C5-C6-O7 -12°; C5-C6-C8-C9 -20°; O11-C12-O13-H32 -81°; C4-C14-O16-C17 94°	1.33
4	C3-C4-C5-C6 86°; C4-C5-C6-O7 28°; C5-C6-C8-C9 -170°; O11-C12-O13-H32 -75°; C4-C14-O16-C17 93°	1.99

C#C[C@H]1[C@H](CC(=O)[C@]2(C)CO[C@@H]2O)[C@@]1(C)OC(F)(F)F:

conformer	shape	relative energy (kcal/mol)
1	C3-C4-C5-C6 -149°; C4-C5-C6-O7 1°; C5-C6-C8-C9 -28°; O11-C12-O13-H32 -48°; C4-C14-O16-C17 159°	0.00
2	C3-C4-C5-C6 78°; C4-C5-C6-O7 26°; C5-C6-C8-C9 -65°; O11-C12-O13-H32 56°; C4-C14-O16-C17 -84°	1.10
3	C3-C4-C5-C6 83°; C4-C5-C6-O7 26°; C5-C6-C8-C9 -63°; O11-C12-O13-H32 55°; C4-C14-O16-C17 159°	1.23
4	C3-C4-C5-C6 76°; C4-C5-C6-O7 26°; C5-C6-C8-C9 -66°; O11-C12-O13-H32 57°; C4-C14-O16-C17 159°	1.25
5	C3-C4-C5-C6 -161°; C4-C5-C6-O7 -23°; C5-C6-C8-C9 -77°; O11-C12-O13-H32 60°; C4-C14-O16-C17 -63°	1.62

[N-]=[N+]=C/C=C/C=O:

conformer	shape	relative energy (kcal/mol)
1	N2-C3-C4-C5 180°; C4-C5-C6-O7 180°	0.00
2	N2-C3-C4-C5 0°; C4-C5-C6-O7 -180°	0.13
3	N2-C3-C4-C5 -180°; C4-C5-C6-O7 0°	1.31
4	N2-C3-C4-C5 0°; C4-C5-C6-O7 -1°	1.37

[N-]=[N+]=C/C=C\C=O:

conformer	shape	relative energy (kcal/mol)
1	N2-C3-C4-C5 -180°; C4-C5-C6-O7 0°	0.00
2	N2-C3-C4-C5 180°; C4-C5-C6-O7 -179°	2.78
3	N2-C3-C4-C5 -17°; C4-C5-C6-O7 -6°	3.27

CO[C@H]1C[C@]1(Cl)NC(=O)[C@]12CC[C@H]1NC2:

conformer	shape	relative energy (kcal/mol)
1	C1-O2-C3-C4 -157°; C4-C5-N7-C8 -138°; C5-N7-C8-O9 12°; N7-C8-C10-C11 169°	0.00
2	C1-O2-C3-C4 -156°; C4-C5-N7-C8 62°; C5-N7-C8-O9 -12°; N7-C8-C10-C11 159°	1.51
3	C1-O2-C3-C4 -157°; C4-C5-N7-C8 -138°; C5-N7-C8-O9 8°; N7-C8-C10-C11 -27°	2.33
4	C1-O2-C3-C4 -157°; C4-C5-N7-C8 -136°; C5-N7-C8-O9 9°; N7-C8-C10-C11 35°	2.60
5	C1-O2-C3-C4 79°; C4-C5-N7-C8 63°; C5-N7-C8-O9 -14°; N7-C8-C10-C11 158°	2.94

CO[C@](O)(COC(C)=O)C(F)(F)F:

conformer	shape	relative energy (kcal/mol)
1	C1-O2-C3-O4 -53°; O2-C3-O4-H17 -80°; O2-C3-C5-O6 32°; C3-C5-O6-C7 69°; C5-O6-C7-C8 179°; hydrogen bond O4-H···O9 1.82 Å	0.00
2	C1-O2-C3-O4 -49°; O2-C3-O4-H17 -90°; O2-C3-C5-O6 176°; C3-C5-O6-C7 -84°; C5-O6-C7-C8 -176°; hydrogen bond O4-H···O9 1.93 Å	0.27
3	C1-O2-C3-O4 53°; O2-C3-O4-H17 60°; O2-C3-C5-O6 -62°; C3-C5-O6-C7 103°; C5-O6-C7-C8 -176°	1.26
4	C1-O2-C3-O4 38°; O2-C3-O4-H17 -106°; O2-C3-C5-O6 -179°; C3-C5-O6-C7 -84°; C5-O6-C7-C8 -175°; hydrogen bond O4-H···O9 1.86 Å	1.62
5	C1-O2-C3-O4 67°; O2-C3-O4-H17 59°; O2-C3-C5-O6 -52°; C3-C5-O6-C7 179°; C5-O6-C7-C8 179°	2.16